**Reaction thermochemistry (calculated, isolated molecules, 298.15 K, ±3 kJ/mol)**

| reaction | type | heat of reaction (kJ/mol) | Gibbs energy of reaction (kJ/mol) | log10 K |
| --- | --- | --- | --- | --- |
| C=COCC(=C)c1ccco1 + O = C=C(COC(C)O)c1ccco1 | addition of water to the C=C bond | -69 | -22 | 3.9 |
| C=COCC(=C)c1ccco1 + ClCl = C=COC(Cl)C(=C)c1ccco1 + Cl | chlorination of a saturated carbon | -125 | -121 | 21.3 |
| C=COCC(=C)c1ccco1 + C=CC=C = C=C(COC1CC=CCC1)c1ccco1 | Diels-Alder reaction with 1,3-butadiene | -159 | -95 | 16.6 |
| C=COCC(=C)c1ccco1 + ClCl = C=COCC(=C)c1ccc(Cl)o1 + Cl | chlorination of the aromatic ring | -112 | -109 | 19.0 |
| C1CC2CSCC2CN1 + ClCl = ClC12CCNCC1CSC2 + Cl | chlorination of a saturated carbon | -138 | -133 | 23.4 |
| C1CC2CSCC2CN1 + ClCl = ClC1SCC2CCNCC21 + Cl | chlorination of a saturated carbon | -122 | -120 | 21.0 |
| C1CC2CSCC2CN1 + OO = O=S1CC2CCNCC2C1 + O | oxidation of the sulfur atom with hydrogen peroxide | -214 | -209 | 36.6 |
| COC(O)Cc1ccc(C)cc1 + C = CCc1ccc(C)cc1 + COCO | exchange of groups with methane | 39 | 27 | -4.8 |
| COC(O)Cc1ccc(C)cc1 + ClCl = COC(O)Cc1ccc(C)cc1Cl + Cl | chlorination of the aromatic ring | -122 | -120 | 21.0 |
| COC(O)Cc1ccc(C)cc1 = COC(=O)Cc1ccc(C)cc1 + [H][H] | loss of hydrogen from the alcohol | 14 | -23 | 4.1 |
| COC(O)Cc1ccc(C)cc1 = COC=Cc1ccc(C)cc1 + O | loss of water | 59 | 12 | -2.0 |
| COC(=S)CCc1ccccc1 + ClCl = S=C(CCc1ccccc1)OCCl + Cl | chlorination of a saturated carbon | -114 | -111 | 19.5 |
| COC(=S)CCc1ccccc1 + ClCl = COC(=S)CC(Cl)c1ccccc1 + Cl | chlorination of a saturated carbon | -122 | -120 | 20.9 |
| COC(=S)CCc1ccccc1 + O[N+](=O)[O-] = COC(=S)CCc1cccc([N+](=O)[O-])c1 + O | nitration of the aromatic ring with nitric acid | -129 | -122 | 21.4 |
| COC(=S)CCc1ccccc1 + C = CCc1ccccc1 + COC(C)=S | exchange of groups with methane | 14 | 0 | -0.1 |
| CC(C)N1CCN(N(C)C)CC1 + ClCl = CC(C)N1CCN(N(C)C)C(Cl)C1 + Cl | chlorination of a saturated carbon | -152 | -150 | 26.3 |
| CC(C)N1CCN(N(C)C)CC1 + C = CC + CCN1CCN(N(C)C)CC1 | exchange of groups with methane | -11 | -16 | 2.8 |
| CC(C)N1CCN(N(C)C)CC1 + ClCl = CC(C)N1CCN(N(C)C)CC1Cl + Cl | chlorination of a saturated carbon | -172 | -170 | 29.7 |
| CC(C)(C)COB(O)O + ClCl = CC(C)(CCl)COB(O)O + Cl | chlorination of a saturated carbon | -121 | -118 | 20.6 |
| CC(C)(C)COB(O)O + C = CC(C)C + CCOB(O)O | exchange of groups with methane | 22 | 14 | -2.5 |
| CC(C)(C)COB(O)O + ClCl = CC(C)(C)C(Cl)OB(O)O + Cl | chlorination of a saturated carbon | -135 | -132 | 23.1 |
| CC(C)c1cc(Br)cc(-c2ccccc2)c1 + O[N+](=O)[O-] = CC(C)c1cc(Br)cc(-c2cccc([N+](=O)[O-])c2)c1 + O | nitration of the aromatic ring with nitric acid | -127 | -120 | 21.0 |
| CC(C)c1cc(Br)cc(-c2ccccc2)c1 + ClCl = CC(C)c1cc(Br)cc(-c2ccc(Cl)cc2)c1 + Cl | chlorination of the aromatic ring | -123 | -120 | 21.0 |
| CC(C)c1cc(Br)cc(-c2ccccc2)c1 + O[N+](=O)[O-] = CC(C)c1cc(-c2ccccc2)cc(Br)c1[N+](=O)[O-] + O | nitration of the aromatic ring with nitric acid | -99 | -93 | 16.4 |
| CC(C)c1cc(Br)cc(-c2ccccc2)c1 + C = CCC + Cc1cc(Br)cc(-c2ccccc2)c1 | exchange of groups with methane | 17 | 6 | -1.0 |
| C#CC=CCOC(C=C)C(C)(C)C + BrBr = C#CC(Br)C(Br)COC(C=C)C(C)(C)C | addition of bromine to the C=C bond | -96 | -46 | 8.0 |
| C#CC=CCOC(C=C)C(C)(C)C + O = C#CCC(O)COC(C=C)C(C)(C)C | addition of water to the C=C bond | -42 | 6 | -1.0 |
| C#CC=CCOC(C=C)C(C)(C)C + O = C#CC(O)CCOC(C=C)C(C)(C)C | addition of water to the C=C bond | -34 | 16 | -2.9 |
| C#CC=CCOC(C=C)C(C)(C)C + [H][H] = C=CC=CCOC(C=C)C(C)(C)C | hydrogenation of the C#C bond to C=C | -177 | -140 | 24.5 |